## Enthalpies of isomers, calculated (gas phase, 298.15 K)

### C7H12Si (±1.5 kJ/mol)

isomer: relative enthalpy (kJ/mol)
C=C(C)/C=C/C=C/[SiH3]: 0.0
C=CCC(=C)/C=C/[SiH3]: 32.6

### C13H19N3O2 (±3 kJ/mol)

O=C(O[C@]12CCCC[C@@H]1CCCN2)c1cnc[nH]1: 0.0
CC(=O)N[C@H]1CO[C@H](C(C)(C)C)c2cncnc21: 61.5
O=C(N[C@]12CCCCC[C@H]1NCC2)c1ncco1: 109.1
c1[nH]nnc1CO[C@]12CCCC[C@H]1CC[C@H]1O[C@H]12: 297.2
C[C@H](CCc1cccnc1)[C@@H]1COCN1/C=N/O: 311.7

### C9H17F2NO2 (±1 kJ/mol)

CO[C@H]1CCCC[C@@](OC)(C(F)F)N1: 0.0
CO[C@H]1CCCC[C@](OC)(C(F)F)N1: 6.2